**Conformers, calculated (isolated molecules, atoms numbered as in the SMILES, hydrogens last, from a machine-learned potential, ±0.1 kcal/mol)**

**CC(=O)c1nnnc(CN(C)C)c1CSc1nnc[nH]1**

conformer: shape | ΔE (kcal/mol)
1: C1-C2-C4-N5 51°; N7-C8-C9-N10 -99°; C8-C9-N10-C11 -163°; C8-C13-C14-S15 -126°; C13-C14-S15-C16 42°; hydrogen bond N20-H···N10 1.92 Å | 0.00
2: C1-C2-C4-N5 -37°; N7-C8-C9-N10 -121°; C8-C9-N10-C11 -171°; C8-C13-C14-S15 68°; C13-C14-S15-C16 69° | 0.43
3: C1-C2-C4-N5 6°; N7-C8-C9-N10 -118°; C8-C9-N10-C11 73°; C8-C13-C14-S15 114°; C13-C14-S15-C16 -99° | 0.78
4: C1-C2-C4-N5 -2°; N7-C8-C9-N10 119°; C8-C9-N10-C11 -76°; C8-C13-C14-S15 96°; C13-C14-S15-C16 143°; hydrogen bond N20-H···O3 1.94 Å | 2.72

**CC(=O)c1nnnc(NS(=O)(=O)c2ccccc2)c1OC(F)(F)F**

1: C1-C2-C4-N5 6°; N7-C8-N9-S10 -9°; C8-N9-S10-O11 -46°; N9-S10-C13-C14 85°; C8-C19-O20-C21 96° | 0.00
2: C1-C2-C4-N5 0°; N7-C8-N9-S10 -10°; C8-N9-S10-O11 -177°; N9-S10-C13-C14 83°; C8-C19-O20-C21 -97° | 0.24
3: C1-C2-C4-N5 -3°; N7-C8-N9-S10 -14°; C8-N9-S10-O11 -43°; N9-S10-C13-C14 86°; C8-C19-O20-C21 -97° | 0.25
4: C1-C2-C4-N5 9°; N7-C8-N9-S10 13°; C8-N9-S10-O11 174°; N9-S10-C13-C14 95°; C8-C19-O20-C21 97° | 0.27

**CC(=O)c1nnnn1C(C)(C)C**

1: C1-C2-C4-N5 0°; N7-N8-C9-C10 -118° | 0.00
2: C1-C2-C4-N5 -6°; N7-N8-C9-C10 3° | 0.02